Computed conformers (gas phase, atoms numbered as in the SMILES, hydrogens last, ±0.4 kJ/mol)

**CS(=O)(=O)C[C@@H](CC=O)c1ccncc1**

{"conformer": "1", "shape": "C1-S2-C5-C6 63°; S2-C5-C6-C7 57°; C5-C6-C7-C8 -92°; C6-C7-C8-O9 -24°; C5-C6-C10-C11 117°", "relative_energy_kj_per_mol": 0.0}
{"conformer": "2", "shape": "C1-S2-C5-C6 -84°; S2-C5-C6-C7 -71°; C5-C6-C7-C8 -69°; C6-C7-C8-O9 -2°; C5-C6-C10-C11 79°", "relative_energy_kj_per_mol": 1.4}
{"conformer": "3", "shape": "C1-S2-C5-C6 71°; S2-C5-C6-C7 78°; C5-C6-C7-C8 -162°; C6-C7-C8-O9 10°; C5-C6-C10-C11 133°", "relative_energy_kj_per_mol": 3.7}
{"conformer": "4", "shape": "C1-S2-C5-C6 168°; S2-C5-C6-C7 69°; C5-C6-C7-C8 -167°; C6-C7-C8-O9 7°; C5-C6-C10-C11 -58°", "relative_energy_kj_per_mol": 4.3}
{"conformer": "5", "shape": "C1-S2-C5-C6 -85°; S2-C5-C6-C7 -69°; C5-C6-C7-C8 -165°; C6-C7-C8-O9 7°; C5-C6-C10-C11 79°", "relative_energy_kj_per_mol": 5.7}

**C/C(C#N)=C/S**

{"conformer": "1", "shape": "C2-C5-S6-H11 0°", "relative_energy_kj_per_mol": 0.0}
{"conformer": "2", "shape": "C2-C5-S6-H11 -179°", "relative_energy_kj_per_mol": 7.0}

**C/C(C#N)=C\S**

{"conformer": "1", "shape": "C2-C5-S6-H11 179°", "relative_energy_kj_per_mol": 0.0}
{"conformer": "2", "shape": "C2-C5-S6-H11 0°", "relative_energy_kj_per_mol": 2.2}

**CC(C)(CNc1ncccn1)NO**

{"conformer": "1", "shape": "C1-C2-C4-N5 169°; C2-C4-N5-C6 106°; C4-N5-C6-N7 -8°; C1-C2-N12-O13 -75°; C2-N12-O13-H27 127°", "relative_energy_kj_per_mol": 0.0}
{"conformer": "2", "shape": "C1-C2-C4-N5 -178°; C2-C4-N5-C6 103°; C4-N5-C6-N7 -166°; C1-C2-N12-O13 -48°; C2-N12-O13-H27 -129°", "relative_energy_kj_per_mol": 4.4}
{"conformer": "3", "shape": "C1-C2-C4-N5 63°; C2-C4-N5-C6 -174°; C4-N5-C6-N7 11°; C1-C2-N12-O13 171°; C2-N12-O13-H27 124°", "relative_energy_kj_per_mol": 4.4}
{"conformer": "4", "shape": "C1-C2-C4-N5 -176°; C2-C4-N5-C6 99°; C4-N5-C6-N7 15°; C1-C2-N12-O13 59°; C2-N12-O13-H27 122°", "relative_energy_kj_per_mol": 6.4}
{"conformer": "5", "shape": "C1-C2-C4-N5 179°; C2-C4-N5-C6 166°; C4-N5-C6-N7 -11°; C1-C2-N12-O13 57°; C2-N12-O13-H27 122°", "relative_energy_kj_per_mol": 7.8}

**COC(=O)C/N=C(\CP(C)C)OC**

{"conformer": "1", "shape": "C1-O2-C3-O4 1°; O2-C3-C5-N6 -156°; C3-C5-N6-C7 -82°; N6-C7-C8-P9 -78°; C7-C8-P9-C10 -69°", "relative_energy_kj_per_mol": 0.0}
{"conformer": "2", "shape": "C1-O2-C3-O4 2°; O2-C3-C5-N6 -174°; C3-C5-N6-C7 -99°; N6-C7-C8-P9 70°; C7-C8-P9-C10 54°", "relative_energy_kj_per_mol": 0.9}
{"conformer": "3", "shape": "C1-O2-C3-O4 -1°; O2-C3-C5-N6 -43°; C3-C5-N6-C7 95°; N6-C7-C8-P9 79°; C7-C8-P9-C10 69°", "relative_energy_kj_per_mol": 5.2}
{"conformer": "4", "shape": "C1-O2-C3-O4 -1°; O2-C3-C5-N6 160°; C3-C5-N6-C7 77°; N6-C7-C8-P9 108°; C7-C8-P9-C10 -173°", "relative_energy_kj_per_mol": 5.5}

**CC(C)c1cc2cccc(C(N)=O)c2cc1[N+](=O)[O-]**

{"conformer": "1", "shape": "C1-C2-C4-C5 -42°; C9-C10-C11-N12 39°; C10-C11-N12-H31 20°; C15-C16-N17-O18 45°", "relative_energy_kj_per_mol": 0.0}
{"conformer": "2", "shape": "C1-C2-C4-C5 -14°; C9-C10-C11-N12 138°; C10-C11-N12-H31 -17°; C15-C16-N17-O18 -46°", "relative_energy_kj_per_mol": 4.8}
{"conformer": "3", "shape": "C1-C2-C4-C5 135°; C9-C10-C11-N12 -38°; C10-C11-N12-H31 -20°; C15-C16-N17-O18 122°", "relative_energy_kj_per_mol": 7.6}